Heats of reaction, calculated (gas phase, 298.15 K, ±0.6 kcal/mol)

| reaction | type | ΔH (kcal/mol) |
| --- | --- | --- |
| FC(Cl)COc1ccccc1 + ClCl → FC(Cl)COc1cccc(Cl)c1 + Cl | chlorination of the aromatic ring | -29.1 |
| FC(Cl)COc1ccccc1 + ClCl → FC(Cl)(Cl)COc1ccccc1 + Cl | chlorination of a saturated carbon | -26.0 |
| FC(F)(F)C(Cl)CBr + Cl → FC(F)(F)C(Cl)CCl + Br | exchange of bromine for chlorine | 2.2 |
| FC(F)(F)C(Cl)CBr → FC(F)(F)C=CBr + Cl | loss of hydrogen chloride | 13.8 |
| FC(F)(F)CC(S)Cl + C → CCC(S)Cl + FC(F)F | exchange of groups with methane | 5.1 |
| FC(F)(F)CC(S)Cl + C → CC(F)(F)F + CC(S)Cl | exchange of groups with methane | -2.9 |
| FC(F)(F)OC(Cl)C[SiH3] + C → CC[SiH3] + FC(F)(F)OCCl | exchange of groups with methane | 8.3 |
| FC(F)(F)OC(Cl)C[SiH3] + C → CC(Cl)OC(F)(F)F + C[SiH3] | exchange of groups with methane | -0.4 |
| FC(F)(F)OCCCl + C → CCOC(F)(F)F + CCl | exchange of groups with methane | 1.7 |
| FC(F)(F)OCCCl + O → OCCOC(F)(F)F + Cl | exchange of chlorine for hydroxyl | 3.8 |
| FCC(Cl)CCc1ccccc1 + C → CC(Cl)CCc1ccccc1 + CF | exchange of groups with methane | 4.4 |
| FCC(Cl)CCc1ccccc1 → FCC=CCc1ccccc1 + Cl | loss of hydrogen chloride | 16.6 |
| FCCC(Cl)C1CO1 → FCCC=C1CO1 + Cl | loss of hydrogen chloride | 22.5 |
| FCCC(Cl)C1CO1 + O → OC(CCF)C1CO1 + Cl | exchange of chlorine for hydroxyl | 3.2 |
| FCCC(Cl)CF → FC=CCCF + Cl | loss of hydrogen chloride | 15.0 |
| FCCC(Cl)CF + C → CCC(Cl)CF + CF | exchange of groups with methane | 5.6 |